Calculated enthalpies of isomers (isolated molecules, 298.15 K)

**C9H12BNO3 (±3 kJ/mol)**

isomer	ΔH relative to the lowest isomer listed (kJ/mol)
COc1ccc(C(=N)CB(O)O)cc1	0
COc1ccc(CC(=N)B(O)O)cc1	27
O/N=C(\CB(O)O)Cc1ccccc1	60
O=[N+]([O-])c1ccc(BCCCO)cc1	563

**C12H21FO2Si (±1.1 kJ/mol)**

isomer	ΔH relative to the lowest isomer listed (kJ/mol)
CC(=O)[C@@]1([Si](C)(C)C)CC[C@@]2(F)CO[C@H]2C1	0
CC(=O)[C@@]1([Si](C)(C)C)CC[C@]2(F)CO[C@@H]2C1	7
CC(=O)[C@@]1([Si](C)(C)C)CC[C@@]2(F)CO[C@@H]2C1	50
CC(=O)[C@@]1([Si](C)(C)C)CC[C@]2(F)CO[C@H]2C1	63

**C8H6O (±1.7 kJ/mol)**

isomer	ΔH relative to the lowest isomer listed (kJ/mol)
c1ccc2occc2c1	0
O=C=Cc1ccccc1	46
C#Cc1ccc(O)cc1	129
phenoxyacetylene, C#COc1ccccc1	221
C#C[C@@H]1C=CC=CC1=O	235
C#Cc1ccc(C=C)o1	240
C#CCCC(=C=O)C#C	394
C#C/C=C/[C@@H](C#C)C=O	400
C#CCC(=C=O)CC#C	410